# Calculated conformers (gas phase, atoms numbered as in the SMILES, hydrogens last, ±0.1 kcal/mol)

## NCCC(=S)Oc1ccccc1

conformer,shape,ΔE (kcal/mol)
1,H13-N1-C2-C3 60°; N1-C2-C3-C4 53°; C2-C3-C4-S5 -124°; C3-C4-O6-C7 -172°; C4-O6-C7-C8 -102°,0.00
2,H13-N1-C2-C3 -53°; N1-C2-C3-C4 -59°; C2-C3-C4-S5 -60°; C3-C4-O6-C7 -179°; C4-O6-C7-C8 -88°,0.16
3,H13-N1-C2-C3 -59°; N1-C2-C3-C4 -179°; C2-C3-C4-S5 -98°; C3-C4-O6-C7 -177°; C4-O6-C7-C8 91°,0.40
4,H13-N1-C2-C3 -175°; N1-C2-C3-C4 72°; C2-C3-C4-S5 -100°; C3-C4-O6-C7 -176°; C4-O6-C7-C8 -90°,0.59
5,H13-N1-C2-C3 71°; N1-C2-C3-C4 -179°; C2-C3-C4-S5 -93°; C3-C4-O6-C7 -177°; C4-O6-C7-C8 -92°,0.81

## Nc1ccc(C(=S)CCF)cc1

conformer,shape,ΔE (kcal/mol)
1,H13-N1-C2-C3 23°; C4-C5-C6-S7 -17°; C5-C6-C8-C9 102°; C6-C8-C9-F10 -68°,0.00
2,H13-N1-C2-C3 24°; C4-C5-C6-S7 16°; C5-C6-C8-C9 -101°; C6-C8-C9-F10 68°,0.08
3,H13-N1-C2-C3 159°; C4-C5-C6-S7 -174°; C5-C6-C8-C9 -86°; C6-C8-C9-F10 177°,0.22
4,H13-N1-C2-C3 -159°; C4-C5-C6-S7 -17°; C5-C6-C8-C9 -66°; C6-C8-C9-F10 -62°,1.44

## Nc1ccc(C(=S)COc2ccccc2)cc1

conformer,shape,ΔE (kcal/mol)
1,H18-N1-C2-C3 -22°; C4-C5-C6-S7 -20°; C5-C6-C8-O9 -39°; C6-C8-O9-C10 -69°; C8-O9-C10-C11 175°,0.00
2,H18-N1-C2-C3 160°; C4-C5-C6-S7 -20°; C5-C6-C8-O9 -39°; C6-C8-O9-C10 -68°; C8-O9-C10-C11 174°,0.05
3,H18-N1-C2-C3 -23°; C4-C5-C6-S7 158°; C5-C6-C8-O9 -40°; C6-C8-O9-C10 -70°; C8-O9-C10-C11 176°,0.05
4,H18-N1-C2-C3 23°; C4-C5-C6-S7 11°; C5-C6-C8-O9 58°; C6-C8-O9-C10 -173°; C8-O9-C10-C11 177°,1.12
5,H18-N1-C2-C3 159°; C4-C5-C6-S7 -13°; C5-C6-C8-O9 -54°; C6-C8-O9-C10 176°; C8-O9-C10-C11 3°,1.15

## Nc1ccc(C(=S)Cc2ccc(F)cc2)cc1

conformer,shape,ΔE (kcal/mol)
1,H18-N1-C2-C3 -23°; C4-C5-C6-S7 178°; C5-C6-C8-C9 73°; C6-C8-C9-C10 -138°,0.00
2,H18-N1-C2-C3 -23°; C4-C5-C6-S7 -180°; C5-C6-C8-C9 71°; C6-C8-C9-C10 -138°,0.00
3,H18-N1-C2-C3 159°; C4-C5-C6-S7 -179°; C5-C6-C8-C9 -74°; C6-C8-C9-C10 134°,0.01
4,H18-N1-C2-C3 -23°; C4-C5-C6-S7 160°; C5-C6-C8-C9 -78°; C6-C8-C9-C10 -78°,0.72
5,H18-N1-C2-C3 -159°; C4-C5-C6-S7 3°; C5-C6-C8-C9 178°; C6-C8-C9-C10 -86°,1.38